Electron affinities of radicals (calculated, isolated molecules, 298.15 K, ±0.02 eV):

| radical | anion | electron affinity (eV) |
| --- | --- | --- |
| CC(C=O)C[NH] | CC(C=O)C[NH-] | 1.191 |
| CC(=N)O[CH]C(N)=O | CC(=N)O[CH-]C(N)=O | 1.663 |
| C[C](C=O)CN | C[C-](C=O)CN | 1.776 |
| [O]c1c[nH]c(CO)n1 | [O-]c1c[nH]c(CO)n1 | 1.800 |
| CCS(=O)(=O)N[CH]C#N | CCS(=O)(=O)N[CH-]C#N | 2.136 |
| C[CH]S(=O)(=O)NCC#N | C[CH-]S(=O)(=O)NCC#N | 2.316 |
| OCC1=NC(O)=C[N]1 | OCc1nc(O)c[n-]1 | 2.446 |
| NC(=O)N1CCC([O])C1 | NC(=O)N1CCC([O-])C1 | 2.454 |
| [O]Cc1nc(O)c[nH]1 | [O-]Cc1nc(O)c[nH]1 | 2.591 |
| [NH]C(=O)N1CCC(O)C1 | [NH-]C(=O)N1CCC(O)C1 | 2.747 |
| CC(=N)OCC([NH])=O | CC(=N)OCC([NH-])=O | 3.219 |
| CCS(=O)(=O)[N]CC#N | CCS(=O)(=O)[N-]CC#N | 3.579 |